## Reaction energies (calculated, isolated molecules, 298.15 K, ±3 kJ/mol)

reaction: heat of reaction (kJ/mol) | ΔG (kJ/mol)
C=CNC(C#N)C=C + chlorine, ClCl → C=CNC(Cl)(C#N)C=C + hydrogen chloride, Cl: -107 | -106
C=CNC(C#N)C=C + hydrogen, [H][H] → C=CC(C#N)NCC: -112 | -78
C=CNC(C)C=C + methane, C → ethylene, C=C + C=CNC(C)C: 18 | 14
C=CNC(C)C=C + water, O → C=CC(C)NC(C)O: -50 | -4
C=CNC(C=C)C(=C)C + water, O → C=CC(NC(C)O)C(=C)C: -51 | -7
C=CNC(C=C)C(=C)C + bromine, BrBr → C=CNC(C=C)C(C)(Br)CBr: -127 | -78
C=CNC(C=C)C(C)=O + hydrogen cyanide, C#N → C=CNC(C=C)C(C)(O)C#N: -46 | 2
C=CNC(C=C)C(C)=O + bromine, BrBr → C=CC(NC(Br)CBr)C(C)=O: -115 | -70
C=CNC(C=C)C(C)C + methane, C → C=CNC(C=C)CC + ethane, CC: 16 | 10
C=CNC(C=C)C(C)C + 1,3-butadiene, C=CC=C → C=CC(NC1CC=CCC1)C(C)C: -150 | -89
C=CNC(C=C)C(F)F + methane, C → ethylene, C=C + C=CNC(C)C(F)F: 12 | 7
C=CNC(C=C)C(F)F + bromine, BrBr → C=CC(NC(Br)CBr)C(F)F: -123 | -76